Computed reaction enthalpies from bond strengths (isolated molecules, 298.15 K, bond dissociation enthalpies in kcal/mol, from a machine-learned potential, ±0.6 kcal/mol)

CC(=O)CNC(=O)OCC(C)(C)C + C → CC(C)=O + CNC(=O)OCC(C)(C)C
Broken: C-C in CC(=O)CNC(=O)OCC(C)(C)C 78.4, C-H in C 104.7
Formed: C-C in CC(C)=O 84.2, C-H in CNC(=O)OCC(C)(C)C 93.9
ΔH = 183.1 - 178.1 = 5.0 kcal/mol